Reaction enthalpies from bond strengths (computed, isolated molecules, 298.15 K, bond dissociation enthalpies in kJ/mol, from a machine-learned potential, ±2 kJ/mol)

C=CC(C)OC#N + bromine, BrBr -> bromomethane, CBr + C=CC(Br)OC#N
Broken: C-C in C=CC(C)OC#N 330.2, Br-Br in bromine, BrBr 192.5
Formed: C-Br in bromomethane, CBr 293.5, C-Br in C=CC(Br)OC#N 225.0
ΔH = 522.7 - 518.5 = 4.2 kJ/mol

C=CC(C=C)OC#N + hydrogen, [H][H] -> hydrogen cyanide, C#N + C=CC(O)C=C
Broken: C-O in C=CC(C=C)OC#N 464.1, H-H in hydrogen, [H][H] 435.4
Formed: C-H in hydrogen cyanide, C#N 528.3, O-H in C=CC(O)C=C 448.0
ΔH = 899.5 - 976.3 = -76.8 kJ/mol

C=CC(CC(=O)O)OC#N + methane, C -> propionic acid, CCC(=O)O + C=CCOC#N
Broken: C-C in C=CC(CC(=O)O)OC#N 305.8, C-H in methane, C 438.0
Formed: C-C in propionic acid, CCC(=O)O 362.8, C-H in C=CCOC#N 359.5
ΔH = 743.8 - 722.3 = 21.5 kJ/mol